A relaxed molecule: calculated positions (Å); atoms in the order of the SMILES, hydrogens last

atom,x (Å),y (Å),z (Å)
N1,1.93,4.26,1.07
C2,1.98,3.10,1.15
C3,2.01,1.64,1.22
C4,0.81,1.04,0.50
C5,0.85,-0.48,0.57
O6,1.76,-1.05,1.14
C7,-0.24,-1.25,-0.05
C8,-1.28,-0.71,-0.70
C9,-2.38,-1.49,-1.33
O10,-2.23,-2.89,-1.25
H11,2.01,1.34,2.27
H12,2.94,1.29,0.79
H13,0.81,1.34,-0.55
H14,-0.12,1.40,0.93
H15,-0.16,-2.33,0.06
H16,-1.36,0.37,-0.79
H17,-2.50,-1.16,-2.37
H18,-3.32,-1.25,-0.83
H19,-1.50,-3.15,-1.81

Bonds of each atom but hydrogen, with their lengths:
N1: C2 1.16
C2: N1 1.16, C3 1.46
C3: C2 1.46, C4 1.52, H11 1.09, H12 1.08
C4: C3 1.52, C5 1.52, H13 1.09, H14 1.09
C5: C4 1.52, O6 1.22, C7 1.47
O6: C5 1.22
C7: C5 1.47, C8 1.34, H15 1.09
C8: C7 1.34, C9 1.49, H16 1.09
C9: C8 1.49, O10 1.41, H17 1.10, H18 1.09
O10: C9 1.41, H19 0.96

Double bonds: C5=O6, C7=C8
Triple bond: N1#C2

SMILES: N#CCCC(=O)/C=C/CO